## Vibrations, computed (isolated molecules, harmonic)

### N#C[C@@]1(C[C@@]2(F)C[C@@H](F)[C@@H](Cl)C[C@@H](O)N2)CN[C@H]2CCC[C@H]21, C15H22ClF2N3O

Harmonic vibrations (cm^-1): 24, 41, 50, 59, 84, 104, 126, 136, 152, 158, 190, 197, 214, 225, 253, 270, 288, 308, 334, 343, 357, 371, 397, 414, 432, 459, 486, 518, 524, 531, 560, 584, 600, 607, 638, 688, 713, 720, 720, 770, 801, 818, 843, 869, 887, 899, 909, 931, 939, 952, 965, 987, 1008, 1026, 1034, 1039, 1050, 1064, 1085, 1095, 1099, 1109, 1124, 1138, 1159, 1165, 1180, 1186, 1198, 1205, 1210, 1225, 1246, 1259, 1281, 1298, 1300, 1312, 1320, 1328, 1334, 1338, 1346, 1349, 1356, 1360, 1366, 1375, 1381, 1391, 1404, 1421, 1434, 1446, 1480, 1481, 1483, 1492, 1496, 1499, 1500, 1514, 1538, 2274, 3028, 3035, 3035, 3040, 3044, 3044, 3054, 3064, 3066, 3077, 3087, 3098, 3104, 3107, 3110, 3116, 3119, 3128, 3153, 3508, 3519, 3786
Zero-point energy: 232.4 kcal/mol
Entropy at 298.15 K (vibrations below 60 cm^-1 counted as 60): 611.9 J/(mol K)
Rotational constants (GHz): 0.374, 0.195, 0.174

### N#C[C@@]1(C[C@@]2(F)C[C@H](F)[C@H](Cl)C[C@H](O)N2)CN[C@H]2CCC[C@H]21, C15H22ClF2N3O

Harmonic vibrations (cm^-1): 23, 41, 71, 88, 106, 117, 126, 136, 144, 151, 182, 202, 221, 227, 259, 273, 291, 304, 321, 343, 378, 404, 417, 421, 441, 462, 470, 490, 508, 556, 564, 615, 630, 661, 680, 701, 723, 728, 786, 787, 816, 822, 833, 861, 874, 880, 890, 917, 932, 948, 959, 961, 964, 1008, 1023, 1038, 1049, 1062, 1074, 1076, 1081, 1109, 1120, 1128, 1136, 1166, 1168, 1177, 1195, 1203, 1219, 1238, 1246, 1260, 1283, 1290, 1306, 1313, 1318, 1322, 1329, 1342, 1351, 1353, 1359, 1360, 1368, 1378, 1386, 1390, 1411, 1419, 1436, 1449, 1463, 1476, 1483, 1493, 1500, 1500, 1502, 1516, 1563, 2276, 3038, 3038, 3043, 3049, 3060, 3060, 3063, 3074, 3084, 3088, 3089, 3094, 3098, 3098, 3105, 3117, 3123, 3128, 3140, 3493, 3546, 3807
Zero-point energy: 232.8 kcal/mol
Entropy at 298.15 K (vibrations below 60 cm^-1 counted as 60): 603.9 J/(mol K)
Rotational constants (GHz): 0.466, 0.157, 0.144

### CS(=O)(=O)c1nc2cc(NC(=O)n3ccnn3)ccc2[nH]1, C11H10N6O3S

Harmonic vibrations (cm^-1): 23, 26, 44, 59, 68, 92, 119, 156, 167, 196, 203, 227, 249, 302, 311, 321, 347, 377, 404, 435, 486, 502, 528, 533, 541, 598, 620, 628, 645, 650, 700, 706, 756, 771, 785, 797, 810, 811, 848, 889, 895, 912, 946, 959, 968, 980, 984, 1004, 1025, 1063, 1123, 1147, 1160, 1170, 1198, 1221, 1236, 1253, 1284, 1301, 1340, 1347, 1354, 1385, 1394, 1426, 1454, 1462, 1472, 1486, 1527, 1528, 1537, 1597, 1641, 1677, 1810, 3063, 3171, 3181, 3183, 3212, 3257, 3286, 3309, 3566, 3648
Zero-point energy: 139.9 kcal/mol
Entropy at 298.15 K (vibrations below 60 cm^-1 counted as 60): 571.9 J/(mol K)
Rotational constants (GHz): 1.099, 0.098, 0.092